# Reaction energies, calculated (gas phase, 298.15 K, ±2 kJ/mol)

reaction: heat of reaction (kJ/mol)
CC(=O)ONCC(=O)O + C ⇌ CCNOC(C)=O + O=CO: 31
CC(=O)ONCC(=O)O + ClCl ⇌ O=C(O)CNOC(=O)CCl + Cl: -93
CC(=O)ONCC(=O)O + CN ⇌ CNC(=O)CNOC(C)=O + O: -38
CC(=O)ONCC(=O)O ⇌ CNOC(C)=O + O=C=O: -30
CC(=O)ONCC(=O)O + ClCl ⇌ CC(=O)ONC(Cl)C(=O)O + Cl: -113
CC(=O)ONCC(=O)O + CO ⇌ COC(=O)CNOC(C)=O + O: -19
CC(C)NCC(=O)O + CO ⇌ COC(=O)CNC(C)C + O: -20
CC(C)NCC(=O)O + C ⇌ CCNC(C)C + O=CO: 40
CC(C)NCC(=O)O + CN ⇌ CNC(=O)CNC(C)C + O: -34
CC(C)NCC(=O)O + ClCl ⇌ CC(C)NC(Cl)C(=O)O + Cl: -129
CC(C)NCC(=O)O ⇌ CNC(C)C + O=C=O: -21
CC(C)NCC(=O)O + C ⇌ CC + CCNCC(=O)O: 23
CC(C)NCC(=O)O + ClCl ⇌ CC(CCl)NCC(=O)O + Cl: -117
CCNCC(=O)O + CN ⇌ CCNCC(=O)NC + O: -35
CCNCC(=O)O + C ⇌ CC(=O)O + CCNC: 16
CCNCC(=O)O + ClCl ⇌ CCNC(Cl)C(=O)O + Cl: -129
CCNCC(=O)O + CO ⇌ CCNCC(=O)OC + O: -21
CCNCC(=O)O + ClCl ⇌ CC(Cl)NCC(=O)O + Cl: -152
CCNCC(=O)O ⇌ CCNC + O=C=O: -22
COC(=O)NCC(=O)O + O ⇌ CO + O=C(O)CNC(=O)O: 18
COC(=O)NCC(=O)O + ClCl ⇌ COC(=O)NC(Cl)C(=O)O + Cl: -113
COC(=O)NCC(=O)O + O ⇌ COC(=O)O + NCC(=O)O: 31
COC(=O)NCC(=O)O + CN ⇌ CNC(=O)CNC(=O)OC + O: -34
COC(=O)NCC(=O)O ⇌ CNC(=O)OC + O=C=O: -25
COC(=O)NCC(=O)O + ClCl ⇌ O=C(O)CNC(=O)OCCl + Cl: -118
COC(=O)NCC(=O)O + C ⇌ CCNC(=O)OC + O=CO: 35
COC(=O)NCC(=O)O + CO ⇌ COC(=O)CNC(=O)OC + O: -22
COCNCC(=O)O + C ⇌ CC(=O)O + CNCOC: 15
COCNCC(=O)O ⇌ CNCOC + O=C=O: -23
COCNCC(=O)O + C ⇌ CCNCOC + O=CO: 38
COCNCC(=O)O + ClCl ⇌ COC(Cl)NCC(=O)O + Cl: -139
COCNCC(=O)O + CO ⇌ COCNCC(=O)OC + O: -24
COCNCC(=O)O + ClCl ⇌ COCNC(Cl)C(=O)O + Cl: -118
COCNCC(=O)O + CN ⇌ CNC(=O)CNCOC + O: -32
CONCC(=O)O + ClCl ⇌ CONC(Cl)C(=O)O + Cl: -115
CONCC(=O)O + C ⇌ CC(=O)O + CNOC: 11
CONCC(=O)O + CN ⇌ CNC(=O)CNOC + O: -34
CONCC(=O)O ⇌ CNOC + O=C=O: -27
CONCC(=O)O + C ⇌ CCNOC + O=CO: 34
CONCC(=O)O + ClCl ⇌ O=C(O)CNOCCl + Cl: -137
CONCC(=O)O + CO ⇌ CONCC(=O)OC + O: -22